**Conformers, computed (isolated molecules, atoms numbered as in the SMILES, hydrogens last, ±0.1 kcal/mol)**

OCC[C@H](O)[C@H](O)c1ccc(F)cc1:

conformer: shape | energy above the lowest (kcal/mol)
1: H15-O1-C2-C3 -176°; O1-C2-C3-C4 62°; C2-C3-C4-O5 -69°; C3-C4-O5-H21 39°; C3-C4-C6-O7 63°; hydrogen bond O5-H···O1 1.91 Å; hydrogen bond O7-H···O5 2.18 Å | 0.00
2: H15-O1-C2-C3 -46°; O1-C2-C3-C4 72°; C2-C3-C4-O5 -62°; C3-C4-O5-H21 -177°; C3-C4-C6-O7 175°; hydrogen bond O1-H···O5 1.99 Å | 1.39
3: H15-O1-C2-C3 -172°; O1-C2-C3-C4 -44°; C2-C3-C4-O5 -41°; C3-C4-O5-H21 68°; C3-C4-C6-O7 66°; hydrogen bond O5-H···O1 2.23 Å; hydrogen bond O7-H···O5 2.18 Å | 2.08
4: H15-O1-C2-C3 -173°; O1-C2-C3-C4 63°; C2-C3-C4-O5 -70°; C3-C4-O5-H21 41°; C3-C4-C6-O7 -57°; hydrogen bond O5-H···O1 1.94 Å | 2.43
5: H15-O1-C2-C3 39°; O1-C2-C3-C4 -67°; C2-C3-C4-O5 62°; C3-C4-O5-H21 179°; C3-C4-C6-O7 -59°; hydrogen bond O1-H···O5 1.97 Å | 2.78

CO/C(CBr)=N/Cc1ccc([N+](=O)[O-])cc1:

1: C1-O2-C3-C4 -177°; O2-C3-C4-Br5 95°; C3-N6-C7-C8 177°; N6-C7-C8-C9 4°; C10-C11-N12-O13 -1° | 0.00
2: C1-O2-C3-C4 178°; O2-C3-C4-Br5 -104°; C3-N6-C7-C8 -117°; N6-C7-C8-C9 -40°; C10-C11-N12-O13 180° | 0.03
3: C1-O2-C3-C4 178°; O2-C3-C4-Br5 -94°; C3-N6-C7-C8 87°; N6-C7-C8-C9 37°; C10-C11-N12-O13 -179° | 0.10
4: C1-O2-C3-C4 178°; O2-C3-C4-Br5 -96°; C3-N6-C7-C8 -153°; N6-C7-C8-C9 4°; C10-C11-N12-O13 -179° | 0.17
5: C1-O2-C3-C4 177°; O2-C3-C4-Br5 -79°; C3-N6-C7-C8 -77°; N6-C7-C8-C9 137°; C10-C11-N12-O13 178° | 0.76